Relaxed molecules, calculated positions (Å). Atoms in the order of the SMILES, hydrogens last

22
C11H10O
C 3.10 -0.17 -0.91
C 2.67 0.18 0.31
C 1.28 0.20 0.76
C 0.98 0.73 2.02
C -0.32 0.74 2.50
C -1.35 0.23 1.73
C -1.09 -0.29 0.46
C -2.20 -0.82 -0.34
C -2.38 -0.68 -1.67
C -1.56 0.16 -2.55
O -1.66 0.14 -3.76
C 0.23 -0.32 0.00
H 2.43 -0.49 -1.70
H 4.16 -0.14 -1.15
H 3.40 0.51 1.04
H 1.79 1.12 2.63
H -0.53 1.14 3.48
H -2.37 0.23 2.11
H -2.95 -1.37 0.21
H -3.22 -1.17 -2.15
H -0.85 0.85 -2.06
H 0.44 -0.78 -0.96

Bonds of each atom but hydrogen, with their lengths:
C1: C2 1.34, H13 1.08, H14 1.09
C2: C1 1.34, C3 1.46, H15 1.08
C3: C2 1.46, C4 1.40, C12 1.40
C4: C3 1.40, C5 1.39, H16 1.09
C5: C4 1.39, C6 1.38, H17 1.08
C6: C5 1.38, C7 1.40, H18 1.09
C7: C6 1.40, C8 1.47, C12 1.40
C8: C7 1.47, C9 1.35, H19 1.08
C9: C8 1.35, C10 1.47, H20 1.08
C10: C9 1.47, O11 1.21, H21 1.10
O11: C10 1.21
C12: C3 1.40, C7 1.40, H22 1.09

Double bonds: C1=C2, C8=C9, C10=O11
Aromatic bonds: C3:C4, C3:C12, C4:C5, C5:C6, C6:C7, C7:C12

SMILES: C=Cc1cccc(/C=C\C=O)c1


21
C6H12F2O
C -2.70 1.97 0.94
O -1.90 0.88 0.55
C -0.84 0.67 1.45
C -0.01 -0.50 0.97
C 0.63 -0.25 -0.39
C 1.46 -1.44 -0.85
C 2.09 -1.21 -2.19
F 2.97 -0.18 -2.13
F 2.79 -2.31 -2.57
H -2.11 2.90 0.97
H -3.15 1.81 1.92
H -3.49 2.08 0.20
H -1.23 0.48 2.46
H -0.21 1.57 1.51
H -0.65 -1.39 0.92
H 0.76 -0.71 1.71
H -0.16 -0.04 -1.12
H 1.26 0.64 -0.33
H 0.84 -2.33 -0.92
H 2.26 -1.65 -0.14
H 1.37 -0.98 -2.98

Bonds of each atom but hydrogen, with their lengths:
C1: O2 1.41, H10 1.10, H11 1.09, H12 1.09
O2: C1 1.41, C3 1.41
C3: O2 1.41, C4 1.51, H13 1.10, H14 1.10
C4: C3 1.51, C5 1.52, H15 1.10, H16 1.09
C5: C4 1.52, C6 1.52, H17 1.10, H18 1.09
C6: C5 1.52, C7 1.50, H19 1.09, H20 1.09
C7: C6 1.50, F8 1.36, F9 1.36, H21 1.09
F8: C7 1.36
F9: C7 1.36

SMILES: COCCCCC(F)F


23
C9H11N3
N 0.06 5.08 1.39
C -0.05 3.94 1.21
C -0.18 2.53 0.98
C 0.73 1.64 1.57
C 0.59 0.28 1.36
C -0.44 -0.23 0.56
C -0.56 -1.70 0.31
C 0.22 -2.16 -0.93
N 1.65 -1.95 -0.71
N -0.37 -1.55 -2.12
C -1.34 0.67 -0.01
C -1.22 2.04 0.19
H 1.53 2.03 2.19
H 1.29 -0.41 1.81
H -0.18 -2.26 1.16
H -1.61 -1.97 0.16
H 0.07 -3.23 -1.03
H 2.18 -2.33 -1.48
H 1.85 -0.96 -0.68
H -0.21 -0.55 -2.12
H 0.07 -1.92 -2.95
H -2.16 0.29 -0.62
H -1.93 2.73 -0.25

Bonds of each atom but hydrogen, with their lengths:
N1: C2 1.16
C2: N1 1.16, C3 1.43
C3: C2 1.43, C4 1.40, C12 1.39
C4: C3 1.40, C5 1.38, H13 1.08
C5: C4 1.38, C6 1.40, H14 1.08
C6: C5 1.40, C7 1.50, C11 1.39
C7: C6 1.50, C8 1.54, H15 1.09, H16 1.09
C8: C7 1.54, N9 1.46, N10 1.46, H17 1.09
N9: C8 1.46, H18 1.01, H19 1.01
N10: C8 1.46, H20 1.01, H21 1.01
C11: C6 1.39, C12 1.39, H22 1.09
C12: C3 1.39, C11 1.39, H23 1.08

Triple bond: N1#C2
Aromatic bonds: C3:C4, C3:C12, C4:C5, C5:C6, C6:C11, C11:C12

SMILES: N#Cc1ccc(CC(N)N)cc1


27
C11H15P
C 2.18 -1.89 0.44
C 1.96 -1.22 -0.69
C 2.64 -1.61 -1.97
C 1.05 -0.05 -0.73
C 1.28 1.01 -1.61
C 0.44 2.12 -1.62
C -0.65 2.18 -0.76
C -0.92 1.12 0.12
P -2.39 1.24 1.21
C -1.66 0.75 2.82
C -3.24 -0.33 0.79
C -0.06 0.02 0.11
H 1.73 -1.59 1.38
H 2.83 -2.76 0.46
H 3.36 -0.85 -2.29
H 3.19 -2.55 -1.84
H 1.92 -1.74 -2.78
H 2.12 0.98 -2.29
H 0.63 2.93 -2.30
H -1.31 3.04 -0.76
H -0.97 1.52 3.16
H -2.46 0.65 3.55
H -1.12 -0.20 2.76
H -2.58 -1.20 0.87
H -3.62 -0.28 -0.23
H -4.08 -0.47 1.46
H -0.27 -0.83 0.76

Bonds of each atom but hydrogen, with their lengths:
C1: C2 1.33, H13 1.08, H14 1.09
C2: C1 1.33, C3 1.50, C4 1.48
C3: C2 1.50, H15 1.09, H16 1.10, H17 1.09
C4: C2 1.48, C5 1.40, C12 1.39
C5: C4 1.40, C6 1.39, H18 1.08
C6: C5 1.39, C7 1.39, H19 1.07
C7: C6 1.39, C8 1.40, H20 1.08
C8: C7 1.40, P9 1.83, C12 1.40
P9: C8 1.83, C10 1.83, C11 1.83
C10: P9 1.83, H21 1.09, H22 1.09, H23 1.09
C11: P9 1.83, H24 1.09, H25 1.09, H26 1.08
C12: C4 1.39, C8 1.40, H27 1.09

Double bond: C1=C2
Aromatic bonds: C4:C5, C4:C12, C5:C6, C6:C7, C7:C8, C8:C12

SMILES: C=C(C)c1cccc(P(C)C)c1


23
C8H12F2O
C -2.81 -1.41 0.52
O -1.58 -1.33 -0.17
C -1.56 -0.21 -1.04
C -0.26 -0.20 -1.79
C 0.82 0.51 -1.45
C 0.98 1.40 -0.27
C 0.39 1.08 1.07
C 1.87 0.97 0.87
C 2.46 -0.39 0.84
F 3.61 -0.40 0.11
F 2.80 -0.78 2.10
H -2.97 -0.53 1.14
H -2.76 -2.29 1.15
H -3.65 -1.51 -0.18
H -2.39 -0.28 -1.75
H -1.69 0.71 -0.47
H -0.20 -0.84 -2.66
H 1.69 0.44 -2.09
H 1.07 2.45 -0.51
H 0.02 1.90 1.68
H -0.16 0.15 1.17
H 2.52 1.72 1.31
H 1.79 -1.15 0.42

Bonds of each atom but hydrogen, with their lengths:
C1: O2 1.41, H12 1.09, H13 1.08, H14 1.10
O2: C1 1.41, C3 1.42
C3: O2 1.42, C4 1.50, H15 1.09, H16 1.09
C4: C3 1.50, C5 1.34, H17 1.08
C5: C4 1.34, C6 1.49, H18 1.08
C6: C5 1.49, C7 1.50, C8 1.51, H19 1.08
C7: C6 1.50, C8 1.50, H20 1.09, H21 1.09
C8: C6 1.51, C7 1.50, C9 1.48, H22 1.09
C9: C8 1.48, F10 1.36, F11 1.36, H23 1.10
F10: C9 1.36
F11: C9 1.36

Double bond: C4=C5

SMILES: COC/C=C\[C@H]1C[C@H]1C(F)F


23
C6H13ClN2O
C 0.37 1.09 2.75
O 0.65 0.47 1.50
C -0.35 0.34 0.58
C -1.72 0.87 0.94
C -2.70 0.65 -0.19
Cl -4.30 1.29 0.28
N -0.13 -0.20 -0.54
C 1.21 -0.68 -0.81
C 1.27 -1.29 -2.20
N 2.57 -1.81 -2.59
H 1.31 1.07 3.30
H 0.05 2.12 2.63
H -0.38 0.53 3.32
H -1.66 1.93 1.17
H -2.08 0.38 1.84
H -2.40 1.16 -1.09
H -2.83 -0.41 -0.41
H 1.93 0.15 -0.74
H 1.52 -1.42 -0.06
H 0.96 -0.55 -2.93
H 0.54 -2.10 -2.26
H 2.88 -2.52 -1.93
H 3.27 -1.08 -2.56

Bonds of each atom but hydrogen, with their lengths:
C1: O2 1.42, H11 1.09, H12 1.09, H13 1.10
O2: C1 1.42, C3 1.37
C3: O2 1.37, C4 1.51, N7 1.26
C4: C3 1.51, C5 1.51, H14 1.09, H15 1.09
C5: C4 1.51, Cl6 1.79, H16 1.08, H17 1.09
Cl6: C5 1.79
N7: C3 1.26, C8 1.45
C8: N7 1.45, C9 1.52, H18 1.10, H19 1.10
C9: C8 1.52, N10 1.45, H20 1.08, H21 1.09
N10: C9 1.45, H22 1.02, H23 1.01

Double bond: C3=N7

SMILES: CO/C(CCCl)=N\CCN